# Calculated conformers (isolated molecules, atoms numbered as in the SMILES, hydrogens last, ±0.4 kJ/mol)

## COC(=O)c1cnc(/C=C\c2ccc(O[C@H](C)CCO)cc2)cn1

| conformer | shape | relative energy (kJ/mol) |
| --- | --- | --- |
| 1 | C1-O2-C3-O4 1°; O2-C3-C5-C6 -179°; N7-C8-C9-C10 147°; C9-C10-C11-C12 -43°; C13-C14-O15-C16 -6° | 0.0 |
| 2 | C1-O2-C3-O4 0°; O2-C3-C5-C6 -179°; N7-C8-C9-C10 -146°; C9-C10-C11-C12 -141°; C13-C14-O15-C16 176° | 4.8 |
| 3 | C1-O2-C3-O4 0°; O2-C3-C5-C6 -178°; N7-C8-C9-C10 -144°; C9-C10-C11-C12 -145°; C13-C14-O15-C16 -7° | 5.0 |
| 4 | C1-O2-C3-O4 0°; O2-C3-C5-C6 -177°; N7-C8-C9-C10 -146°; C9-C10-C11-C12 39°; C13-C14-O15-C16 -175° | 5.2 |
| 5 | C1-O2-C3-O4 0°; O2-C3-C5-C6 -176°; N7-C8-C9-C10 -145°; C9-C10-C11-C12 41°; C13-C14-O15-C16 -5° | 7.2 |

## O=C(N[C@H]1CCC[C@H]2CCS[C@H]3O[C@H]3[C@@H]21)c1n[nH]c(S)n1

| conformer | shape | relative energy (kJ/mol) |
| --- | --- | --- |
| 1 | O1-C2-N3-C4 -10°; C2-N3-C4-C5 142°; O1-C2-C16-N17 -3°; N18-C19-S20-H39 170°; N3 on C4 equatorial; C9 on C8 equatorial; C14 on C15 equatorial | 0.0 |
| 2 | O1-C2-N3-C4 -8°; C2-N3-C4-C5 143°; O1-C2-C16-N17 2°; N18-C19-S20-H39 -180°; N3 on C4 equatorial; C9 on C8 equatorial; C14 on C15 equatorial | 0.1 |
| 3 | O1-C2-N3-C4 -2°; C2-N3-C4-C5 79°; O1-C2-C16-N17 -176°; N18-C19-S20-H39 -179°; N3 on C4 equatorial; C9 on C8 equatorial; C14 on C15 equatorial | 2.3 |
| 4 | O1-C2-N3-C4 10°; C2-N3-C4-C5 -67°; O1-C2-C16-N17 -177°; N18-C19-S20-H39 176°; N3 on C4 equatorial; C9 on C8 equatorial; C14 on C15 equatorial | 12.9 |
| 5 | O1-C2-N3-C4 6°; C2-N3-C4-C5 135°; O1-C2-C16-N17 1°; N18-C19-S20-H39 -20°; N3 on C4 equatorial; C9 on C8 equatorial; C14 on C15 equatorial | 21.3 |

## O=C(N[C@H]1CCC[C@@H]2CCS[C@H]3O[C@H]3[C@H]21)c1n[nH]c(S)n1

| conformer | shape | relative energy (kJ/mol) |
| --- | --- | --- |
| 1 | O1-C2-N3-C4 -9°; C2-N3-C4-C5 135°; O1-C2-C16-N17 -1°; N18-C19-S20-H39 166°; N3 on C4 axial; C9 on C8 equatorial; C14 on C15 equatorial | 0.0 |
| 2 | O1-C2-N3-C4 -1°; C2-N3-C4-C5 128°; O1-C2-C16-N17 -1°; N18-C19-S20-H39 174°; N3 on C4 axial; C9 on C8 equatorial; C14 on C15 equatorial | 0.2 |
| 3 | O1-C2-N3-C4 -2°; C2-N3-C4-C5 77°; O1-C2-C16-N17 -175°; N18-C19-S20-H39 180°; N3 on C4 axial; C9 on C8 equatorial; C14 on C15 equatorial; hydrogen bond N3-H···O13 2.13 Å | 2.8 |
| 4 | O1-C2-N3-C4 0°; C2-N3-C4-C5 129°; O1-C2-C16-N17 1°; N18-C19-S20-H39 -4°; N3 on C4 axial; C9 on C8 equatorial; C14 on C15 equatorial | 3.7 |
| 5 | O1-C2-N3-C4 -9°; C2-N3-C4-C5 136°; O1-C2-C16-N17 0°; N18-C19-S20-H39 1°; N3 on C4 axial; C9 on C8 equatorial; C14 on C15 equatorial | 3.9 |